Relaxed molecules, calculated positions (bohr). Atoms in no particular order

18
C9H8O
C -1.184 -1.216 1.693
C 0.030 1.418 1.944
C 2.005 1.485 -0.177
C 0.450 -2.799 -0.131
H 4.119 -1.704 1.261
C -3.309 5.166 1.903
H 0.712 -4.681 0.658
H 3.929 -1.666 -2.073
H 1.006 1.378 3.770
C -0.871 -2.975 -2.548
C -1.796 3.468 1.948
H -2.951 -3.137 -6.288
H 1.093 2.040 -1.938
C 2.901 -1.259 -0.344
H -4.651 6.658 1.877
C -1.971 -3.046 -4.541
O -3.036 -1.941 2.773
H 3.523 2.810 0.214

SMILES: C#C[C@H]1CC[C@@H](C#C)C1=O

---

27
C13H12ClF
H 2.278 -4.612 -5.504
C -2.611 -0.015 -9.529
C 0.914 0.388 4.390
C -1.534 3.945 5.934
H -1.466 2.769 2.091
H -2.823 5.489 5.598
C 1.024 1.527 8.842
C -0.637 3.497 8.364
H 1.703 1.206 10.739
F -3.615 1.826 -7.970
H -1.634 0.942 -11.074
H -4.184 -1.086 -10.323
H 3.102 -2.756 2.972
H 3.083 -1.545 7.217
C 1.787 -0.006 6.853
C 1.411 -3.150 -4.359
C -0.851 -1.701 -8.120
Cl -1.617 5.421 10.820
C 1.067 -1.260 -0.059
C -0.320 -1.472 -5.656
H 0.020 -3.188 -9.230
C 1.771 -1.310 2.388
H 3.352 -4.436 -1.168
C 2.024 -3.050 -1.882
H -0.266 0.150 -0.702
C -0.758 2.397 3.971
H -1.222 0.032 -4.608

SMILES: FC/C=C/C=C\C=C\c1ccc(Cl)cc1

---

27
C11H14OS
H 3.432 -0.076 -3.915
C 1.223 -4.583 0.237
H 0.554 -0.087 4.625
C -2.084 -5.489 -2.491
H -2.285 6.610 1.777
H -5.506 2.241 -0.214
C -2.488 4.657 1.138
C -1.562 2.936 3.184
H -2.422 3.224 5.022
H -1.348 4.471 -0.565
H -3.450 -6.476 -3.631
H 7.658 -0.044 0.118
C 1.469 0.273 0.627
H 2.795 -4.955 1.480
S -2.060 -2.250 -2.416
C 0.448 -2.195 -0.354
H -6.436 4.338 2.198
O 4.065 0.024 1.299
C -5.263 4.151 0.514
H 6.898 -0.026 -4.374
C 0.115 1.061 2.986
C -0.232 -6.480 -0.996
H 0.086 -8.482 -0.784
C 5.758 -0.023 -0.629
H 1.296 1.722 -0.833
C 5.302 -0.030 -3.107
H -5.955 5.480 -0.896

SMILES: C=CO[C@H](/C=C\CC)c1cccs1

---

32
C10H19NO2
H -2.665 -0.344 6.271
C 1.667 2.904 -3.551
H 2.320 -2.532 4.656
C -0.826 1.533 -3.920
H -2.136 2.725 -4.975
H 1.216 -5.049 2.759
O 3.308 1.811 -7.491
H -5.188 -2.085 1.511
H -3.724 -0.154 -1.667
C 3.527 1.292 -2.077
H -4.315 -4.164 3.949
C -1.940 0.824 -1.356
C -3.661 -3.275 2.209
C -0.124 -0.817 0.188
H -0.238 -4.381 5.684
H -3.283 1.687 3.713
H 5.300 2.311 -1.825
O 3.053 5.797 -6.579
H -2.376 2.550 -0.306
C -1.883 0.411 4.519
H -0.478 -0.165 -5.039
H 0.257 -2.520 -0.934
H 1.381 4.724 -2.639
H 2.108 2.302 1.593
H 3.927 -0.408 -3.175
C 2.392 0.584 0.480
H -3.317 -4.767 0.826
H -0.212 1.509 5.012
C 0.634 -3.527 4.023
N 2.770 3.559 -6.081
H 3.756 -0.571 1.498
C -1.250 -1.761 2.722

SMILES: CC(C)(C)[C@@H]1CC[C@@H]([N+](=O)[O-])CC1

---

19
C2H6F2O7P2
H 5.363 -3.466 -0.848
O 2.327 2.838 2.827
H -3.898 -0.534 2.830
H 2.350 -4.184 0.497
O -0.206 -1.348 3.127
C 2.306 -3.495 -3.479
O -5.021 0.704 2.050
O -2.600 4.866 3.007
C 3.359 -3.029 -0.874
H 3.091 -2.258 -4.921
H -5.084 5.888 -1.141
O -5.172 4.077 -1.033
O 3.112 -0.402 -0.286
F 2.793 -5.929 -4.105
P 0.999 0.557 1.531
P -3.475 3.029 1.136
H 1.057 4.035 3.427
F -0.232 -3.181 -3.451
O -1.073 1.827 -0.289

SMILES: O=P(O)(O)O[P@](=O)(O)OCC(F)F

---

25
C7H14BO2P
H -4.710 0.832 2.791
C -1.000 -0.235 -4.852
H -1.165 1.783 -5.198
H -1.168 -3.054 -2.085
C 1.041 0.846 7.128
H 2.195 -0.838 6.830
H -0.749 0.294 7.980
C -1.329 -1.043 -2.472
H 3.657 3.501 1.050
C -1.882 0.576 -0.291
H -2.102 2.570 -0.689
O -0.247 -4.609 -6.576
H -0.129 0.493 -9.686
H 4.650 0.956 2.994
C -3.436 -0.460 1.855
C -0.651 -0.072 2.225
B -0.397 -2.080 -7.050
P 0.434 2.539 4.161
H 4.747 4.106 4.140
C 3.687 2.779 2.976
H 2.014 2.097 8.443
H 0.140 -5.540 -8.083
H 0.509 -1.765 2.213
H -4.108 -2.379 1.676
O 0.001 -1.299 -9.488

SMILES: CP(C)[C@H]1C[C@@H]1/C=C/B(O)O